Calculated conformers (gas phase, atoms numbered as in the SMILES, hydrogens last, from a machine-learned potential, ±0.004 eV)

CC(=O)Oc1cscc1C(C)C:

| conformer | shape | ΔE (eV) |
| --- | --- | --- |
| 1 | C1-C2-O4-C5 179°; C2-O4-C5-C6 -2°; C8-C9-C10-C11 19° | 0.000 |
| 2 | C1-C2-O4-C5 -179°; C2-O4-C5-C6 -110°; C8-C9-C10-C11 -55° | 0.031 |
| 3 | C1-C2-O4-C5 -179°; C2-O4-C5-C6 -11°; C8-C9-C10-C11 -117° | 0.032 |
| 4 | C1-C2-O4-C5 -180°; C2-O4-C5-C6 2°; C8-C9-C10-C11 118° | 0.047 |
| 5 | C1-C2-O4-C5 5°; C2-O4-C5-C6 -96°; C8-C9-C10-C11 -108° | 0.164 |

COc1ccc(/C=C/[C@H]2CO2)cc1:

| conformer | shape | ΔE (eV) |
| --- | --- | --- |
| 1 | C1-O2-C3-C4 -179°; C5-C6-C7-C8 175°; C7-C8-C9-C10 153° | 0.000 |
| 2 | C1-O2-C3-C4 180°; C5-C6-C7-C8 -12°; C7-C8-C9-C10 -69° | 0.021 |
| 3 | C1-O2-C3-C4 180°; C5-C6-C7-C8 -172°; C7-C8-C9-C10 -68° | 0.033 |
| 4 | C1-O2-C3-C4 180°; C5-C6-C7-C8 7°; C7-C8-C9-C10 38° | 0.089 |

COc1ccc(/C=C\[C@H]2CO2)cc1:

| conformer | shape | ΔE (eV) |
| --- | --- | --- |
| 1 | C1-O2-C3-C4 -179°; C5-C6-C7-C8 -37°; C7-C8-C9-C10 139° | 0.000 |
| 2 | C1-O2-C3-C4 -180°; C5-C6-C7-C8 -147°; C7-C8-C9-C10 -180° | 0.014 |
| 3 | C1-O2-C3-C4 0°; C5-C6-C7-C8 -147°; C7-C8-C9-C10 180° | 0.019 |
| 4 | C1-O2-C3-C4 0°; C5-C6-C7-C8 -149°; C7-C8-C9-C10 55° | 0.058 |
| 5 | C1-O2-C3-C4 179°; C5-C6-C7-C8 153°; C7-C8-C9-C10 -100° | 0.125 |

CO/C(CN(C)C)=N/CS:

| conformer | shape | ΔE (eV) |
| --- | --- | --- |
| 1 | C1-O2-C3-C4 -179°; O2-C3-C4-N5 115°; C3-C4-N5-C6 -65°; C3-N8-C9-S10 101°; N8-C9-S10-H24 -77° | 0.000 |
| 2 | C1-O2-C3-C4 -179°; O2-C3-C4-N5 -112°; C3-C4-N5-C6 65°; C3-N8-C9-S10 85°; N8-C9-S10-H24 58° | 0.017 |
| 3 | C1-O2-C3-C4 180°; O2-C3-C4-N5 110°; C3-C4-N5-C6 175°; C3-N8-C9-S10 -101°; N8-C9-S10-H24 70° | 0.073 |
| 4 | C1-O2-C3-C4 -178°; O2-C3-C4-N5 79°; C3-C4-N5-C6 65°; C3-N8-C9-S10 -85°; N8-C9-S10-H24 -56° | 0.116 |

N[C@H]1C[C@H](Cc2ccccc2)CC[C@H]1CO:

| conformer | shape | ΔE (eV) |
| --- | --- | --- |
| 1 | H17-N1-C2-C3 -72°; C3-C4-C5-C6 62°; C4-C5-C6-C7 69°; C13-C14-C15-O16 177°; C14-C15-O16-H37 173°; N1 on C2 axial; C5 on C4 equatorial; C15 on C14 equatorial | 0.000 |
| 2 | H17-N1-C2-C3 -70°; C3-C4-C5-C6 173°; C4-C5-C6-C7 -76°; C13-C14-C15-O16 -66°; C14-C15-O16-H37 67°; N1 on C2 axial; C5 on C4 equatorial; C15 on C14 equatorial | 0.030 |
| 3 | H17-N1-C2-C3 -67°; C3-C4-C5-C6 63°; C4-C5-C6-C7 -105°; C13-C14-C15-O16 -66°; C14-C15-O16-H37 67°; N1 on C2 axial; C5 on C4 equatorial; C15 on C14 equatorial | 0.049 |
| 4 | H17-N1-C2-C3 -56°; C3-C4-C5-C6 173°; C4-C5-C6-C7 107°; C13-C14-C15-O16 -176°; C14-C15-O16-H37 37°; N1 on C2 equatorial; C5 on C4 axial; C15 on C14 axial; hydrogen bond N1-H···O16 2.27 Å | 0.076 |
| 5 | H17-N1-C2-C3 58°; C3-C4-C5-C6 174°; C4-C5-C6-C7 109°; C13-C14-C15-O16 -59°; C14-C15-O16-H37 -174°; N1 on C2 equatorial; C5 on C4 axial; C15 on C14 axial | 0.089 |

N[C@H]1C[C@@H](Cc2ccccc2)CC[C@H]1CO:

| conformer | shape | ΔE (eV) |
| --- | --- | --- |
| 1 | H17-N1-C2-C3 167°; C3-C4-C5-C6 65°; C4-C5-C6-C7 -88°; C13-C14-C15-O16 -168°; C14-C15-O16-H37 -54°; N1 on C2 equatorial; C5 on C4 equatorial; C15 on C14 axial; hydrogen bond O16-H···N1 1.99 Å | 0.000 |
| 2 | H17-N1-C2-C3 174°; C3-C4-C5-C6 -63°; C4-C5-C6-C7 -75°; C13-C14-C15-O16 -58°; C14-C15-O16-H37 -69°; N1 on C2 equatorial; C5 on C4 equatorial; C15 on C14 axial | 0.125 |
| 3 | H17-N1-C2-C3 66°; C3-C4-C5-C6 -63°; C4-C5-C6-C7 -75°; C13-C14-C15-O16 71°; C14-C15-O16-H37 -178°; N1 on C2 equatorial; C5 on C4 equatorial; C15 on C14 axial | 0.153 |
| 4 | H17-N1-C2-C3 -77°; C3-C4-C5-C6 -64°; C4-C5-C6-C7 -77°; C13-C14-C15-O16 -167°; C14-C15-O16-H37 58°; N1 on C2 equatorial; C5 on C4 equatorial; C15 on C14 axial | 0.175 |
| 5 | H17-N1-C2-C3 56°; C3-C4-C5-C6 -66°; C4-C5-C6-C7 -72°; C13-C14-C15-O16 174°; C14-C15-O16-H37 -68°; hydrogen bond O16-H···N1 2.12 Å | 0.206 |